Enthalpies of isomers (computed, isolated molecules, 298.15 K)

**C16H22OS (±0.3 kcal/mol)**

isomer	relative enthalpy (kcal/mol)
C=C[C@@H](S/C=C\C(C)(C)C)c1ccc(OC)cc1	2.3
C=C[C@@H](S/C=C/C(C)(C)C)c1ccc(OC)cc1	0.0

**C10H10N2OS (±0.6 kcal/mol)**

isomer	relative enthalpy (kcal/mol)
Cc1c(N)c(/C=N/O)cc2cscc12	42.0
C[S@@](=O)C/N=C/c1ccc(C#N)cc1	41.8
CSc1ccc2cc(NO)ncc2c1	39.6
Cc1nsnc1COc1ccccc1	19.0
N#Cc1ccc(CN(C=O)CS)cc1	13.6
N#CCC(=O)SCc1ccc(N)cc1	11.9
CSc1cccc(NC(=O)CC#N)c1	6.2
N#Cc1ccc(CSCC(N)=O)cc1	0.0

**C10H19NO2 (±0.2 kcal/mol)**

isomer	relative enthalpy (kcal/mol)
CC(=O)N[C@@H]1CO[C@@H](C(C)(C)C)C1	0.3
CC(=O)N[C@@H]1CO[C@H](C(C)(C)C)C1	0.0

**C6H9NO3S (±0.2 kcal/mol)**

isomer	relative enthalpy (kcal/mol)
CS(=O)(=O)CO/C=C/CC#N	2.0
CS(=O)(=O)CO/C=C\CC#N	0.0

**C11H19NOS (±0.6 kcal/mol)**

isomer	relative enthalpy (kcal/mol)
C#C[C@@H]1CCCC[C@H]1SCNCCO	71.4
CN(C)[C@@H]1SC[C@@H]2CC[C@@H]2[C@]1(C)C=O	61.3
C[C@@H]1CC[C@@H](S)[C@@]2(/C=N/O)CCC[C@@H]12	52.4
C1N[C@@H]2CC[C@@H]3CCSCC[C@]32CO1	36.8
C1NC[C@@H]2[C@@H]3CCSC[C@@H]3CC[C@H]2O1	27.3
C1CC[C@@H]2S[C@@H]3CNCO[C@H]3C[C@@H]2C1	26.8
C1C[C@@H]2COCN[C@]23CCCS[C@@H]3C1	26.6
C1CC[C@@]23NCSC[C@H]2OCC[C@H]3C1	25.8
CC(=O)N[C@@H]1CC[C@H]2CCS[C@H]2CC1	7.3
NC(=O)[C@@H]1CCC[C@H]2SCCC[C@@H]2C1	5.5
CC(=O)N[C@@H]1CC[C@H]2CCSC[C@@H]2C1	0.0

**C10H19NSi (±0.2 kcal/mol)**

isomer	relative enthalpy (kcal/mol)
C[Si](C)(C)[C@H]1CC[C@H](C#N)CC1	0.1
C[Si](C)(C)[C@H]1CC[C@@H](C#N)CC1	0.0